Conformers, computed (gas phase, atoms numbered as in the SMILES, hydrogens last, ±0.1 kcal/mol)

**CC(=O)CNC(=O)CC(F)(F)F**

| conformer | shape | energy above the lowest (kcal/mol) |
| --- | --- | --- |
| 1 | C1-C2-C4-N5 179°; C2-C4-N5-C6 -180°; C4-N5-C6-O7 -1°; N5-C6-C8-C9 -53°; C6-C8-C9-F10 68° | 0.00 |
| 2 | C1-C2-C4-N5 -165°; C2-C4-N5-C6 70°; C4-N5-C6-O7 12°; N5-C6-C8-C9 -43°; C6-C8-C9-F10 -174° | 1.20 |
| 3 | C1-C2-C4-N5 -179°; C2-C4-N5-C6 -179°; C4-N5-C6-O7 -1°; N5-C6-C8-C9 179°; C6-C8-C9-F10 61° | 1.57 |
| 4 | C1-C2-C4-N5 169°; C2-C4-N5-C6 -92°; C4-N5-C6-O7 -13°; N5-C6-C8-C9 -62°; C6-C8-C9-F10 67° | 1.78 |
| 5 | C1-C2-C4-N5 32°; C2-C4-N5-C6 -93°; C4-N5-C6-O7 -1°; N5-C6-C8-C9 -57°; C6-C8-C9-F10 69° | 2.00 |

**CC(=O)CNC(=O)CC(F)F**

| conformer | shape | energy above the lowest (kcal/mol) |
| --- | --- | --- |
| 1 | C1-C2-C4-N5 -178°; C2-C4-N5-C6 177°; C4-N5-C6-O7 1°; N5-C6-C8-C9 130°; C6-C8-C9-F10 -70° | 0.00 |
| 2 | C1-C2-C4-N5 169°; C2-C4-N5-C6 -67°; C4-N5-C6-O7 -18°; N5-C6-C8-C9 -63°; C6-C8-C9-F10 -169° | 1.31 |
| 3 | C1-C2-C4-N5 166°; C2-C4-N5-C6 -72°; C4-N5-C6-O7 -13°; N5-C6-C8-C9 138°; C6-C8-C9-F10 -71° | 1.62 |
| 4 | C1-C2-C4-N5 -180°; C2-C4-N5-C6 -175°; C4-N5-C6-O7 -4°; N5-C6-C8-C9 -53°; C6-C8-C9-F10 69° | 1.73 |
| 5 | C1-C2-C4-N5 36°; C2-C4-N5-C6 -92°; C4-N5-C6-O7 -1°; N5-C6-C8-C9 -117°; C6-C8-C9-F10 -177° | 2.24 |

**CC(=O)CNC(=O)CC=O**

| conformer | shape | energy above the lowest (kcal/mol) |
| --- | --- | --- |
| 1 | C1-C2-C4-N5 -178°; C2-C4-N5-C6 -179°; C4-N5-C6-O7 -1°; N5-C6-C8-C9 127°; C6-C8-C9-O10 -138° | 0.00 |
| 2 | C1-C2-C4-N5 -179°; C2-C4-N5-C6 178°; C4-N5-C6-O7 1°; N5-C6-C8-C9 10°; C6-C8-C9-O10 -6°; hydrogen bond N5-H···O10 1.99 Å | 0.06 |
| 3 | C1-C2-C4-N5 166°; C2-C4-N5-C6 -70°; C4-N5-C6-O7 -12°; N5-C6-C8-C9 -15°; C6-C8-C9-O10 8°; hydrogen bond N5-H···O10 1.95 Å | 0.29 |
| 4 | C1-C2-C4-N5 27°; C2-C4-N5-C6 -91°; C4-N5-C6-O7 2°; N5-C6-C8-C9 -4°; C6-C8-C9-O10 1°; hydrogen bond N5-H···O10 1.94 Å | 0.90 |

**CC(=O)CNC(=O)CCF**

| conformer | shape | energy above the lowest (kcal/mol) |
| --- | --- | --- |
| 1 | C1-C2-C4-N5 -178°; C2-C4-N5-C6 180°; C4-N5-C6-O7 1°; N5-C6-C8-C9 -150°; C6-C8-C9-F10 -179° | 0.00 |
| 2 | C1-C2-C4-N5 -180°; C2-C4-N5-C6 -179°; C4-N5-C6-O7 0°; N5-C6-C8-C9 180°; C6-C8-C9-F10 -180° | 0.01 |
| 3 | C1-C2-C4-N5 -177°; C2-C4-N5-C6 173°; C4-N5-C6-O7 0°; N5-C6-C8-C9 137°; C6-C8-C9-F10 175° | 0.06 |
| 4 | C1-C2-C4-N5 167°; C2-C4-N5-C6 -69°; C4-N5-C6-O7 -16°; N5-C6-C8-C9 -56°; C6-C8-C9-F10 74° | 0.09 |
| 5 | C1-C2-C4-N5 -35°; C2-C4-N5-C6 91°; C4-N5-C6-O7 2°; N5-C6-C8-C9 114°; C6-C8-C9-F10 -66° | 1.15 |

**CC(=O)CNC(=O)CS**

| conformer | shape | energy above the lowest (kcal/mol) |
| --- | --- | --- |
| 1 | C1-C2-C4-N5 176°; C2-C4-N5-C6 172°; C4-N5-C6-O7 2°; N5-C6-C8-S9 15°; C6-C8-S9-H18 71° | 0.00 |
| 2 | C1-C2-C4-N5 169°; C2-C4-N5-C6 -73°; C4-N5-C6-O7 -16°; N5-C6-C8-S9 -32°; C6-C8-S9-H18 -60° | 0.39 |
| 3 | C1-C2-C4-N5 -179°; C2-C4-N5-C6 -172°; C4-N5-C6-O7 -5°; N5-C6-C8-S9 -107°; C6-C8-S9-H18 -54° | 0.74 |
| 4 | C1-C2-C4-N5 177°; C2-C4-N5-C6 -176°; C4-N5-C6-O7 -2°; N5-C6-C8-S9 -112°; C6-C8-S9-H18 -52° | 0.75 |
| 5 | C1-C2-C4-N5 180°; C2-C4-N5-C6 174°; C4-N5-C6-O7 4°; N5-C6-C8-S9 88°; C6-C8-S9-H18 -70° | 2.10 |

**CC(=O)CNC(=O)C[N+](=O)[O-]**

| conformer | shape | energy above the lowest (kcal/mol) |
| --- | --- | --- |
| 1 | C1-C2-C4-N5 -177°; C2-C4-N5-C6 175°; C4-N5-C6-O7 0°; N5-C6-C8-N9 -33°; C6-C8-N9-O10 69°; hydrogen bond N5-H···O10 2.14 Å | 0.00 |
| 2 | C1-C2-C4-N5 -179°; C2-C4-N5-C6 -175°; C4-N5-C6-O7 -3°; N5-C6-C8-N9 -123°; C6-C8-N9-O10 -124° | 1.78 |
| 3 | C1-C2-C4-N5 30°; C2-C4-N5-C6 -94°; C4-N5-C6-O7 0°; N5-C6-C8-N9 -38°; C6-C8-N9-O10 69°; hydrogen bond N5-H···O10 2.07 Å | 1.78 |
| 4 | C1-C2-C4-N5 -28°; C2-C4-N5-C6 91°; C4-N5-C6-O7 -3°; N5-C6-C8-N9 -33°; C6-C8-N9-O10 -115°; hydrogen bond N5-H···O11 2.05 Å | 1.87 |
| 5 | C1-C2-C4-N5 178°; C2-C4-N5-C6 -179°; C4-N5-C6-O7 -1°; N5-C6-C8-N9 168°; C6-C8-N9-O10 -82° | 1.99 |